# Calculated electron affinities of radicals (isolated molecules, 298.15 K, from a machine-learned potential, ±0.6 kcal/mol)

radical: anion | electron affinity (kcal/mol)
- CC(C)c1ccc2ccc(C([NH])=O)cc2n1: CC(C)c1ccc2ccc(C([NH-])=O)cc2n1 | 73.0